## Bond dissociation enthalpies of COP(OC)OCC(N)=O, computed (isolated molecules, 298.15 K, ±0.5 kcal/mol)

| bond | radicals formed | bond dissociation enthalpy (kcal/mol) |
| --- | --- | --- |
| N-H | COP(OC)OCC([NH])=O + [H] | 115.2 |
| C-N | COP(OC)OC[C]=O + [NH2] | 101.0 |
| C-H | [CH2]OP(OC)OCC(N)=O + [H] | 98.5 |
| O-P | C[O] + CO[P]OCC(N)=O | 95.9 |
| O-P | CO[P]OC + NC(=O)C[O] | 95.7 |
| C-H | COP(OC)O[CH]C(N)=O + [H] | 91.3 |
| C-C | [CH2]OP(OC)OC + N[C]=O | 86.8 |
| C-O | [CH3] + COP([O])OCC(N)=O | 58.4 |
| C-O | COP([O])OC + [CH2]C(N)=O | 56.5 |